## Enthalpies of isomers, calculated (gas phase, 298.15 K)

### C8H14FNO3S (±1 kJ/mol)

isomer	relative enthalpy (kJ/mol)
CS[C@H]1CCO[C@]1(F)N[C@@H](C)C(=O)O	8
CS[C@H]1CCO[C@]1(F)N[C@H](C)C(=O)O	7
CS[C@H]1CCO[C@@]1(F)N[C@@H](C)C(=O)O	3
CS[C@H]1CCO[C@@]1(F)N[C@H](C)C(=O)O	0

### C4H14NPSi (±1.4 kJ/mol)

isomer	relative enthalpy (kJ/mol)
CP(C)C[C@H](N)[SiH3]	164
C[Si](C)(C)C[P@H]N	0

### C9H9N5OS (±1.1 kJ/mol)

isomer	relative enthalpy (kJ/mol)
COc1cccc(/C=N\c2nnsn2)c1N	41
COc1cccc(/C=N/c2nnsn2)c1N	0

### C15H23N3O (±3 kJ/mol)

isomer	relative enthalpy (kJ/mol)
CN(C)C1(Cc2ncccc2/C=N/O)CCCCC1	181
CC(=O)Nc1ccc([C@H](C)C2CCCCCC2)nn1	8
CC[C@H](C(C)=O)[C@@H](c1ccncn1)[C@@H]1CCCNC1	0

### C7H14FNO (±1.9 kJ/mol)

isomer	relative enthalpy (kJ/mol)
CC(C)CNC(=O)CCF	6
CC(C)(C)CNC(=O)CF	0

### C8H9NO2S (±0.9 kJ/mol)

isomer	relative enthalpy (kJ/mol)
CO[C@H]1NC(=O)[C@H]1c1cccs1	3
CO[C@H]1NC(=O)[C@@H]1c1cccs1	0

### C16H22BrN3O2S (±1.4 kJ/mol)

isomer	relative enthalpy (kJ/mol)
C[C@H]1N[C@H]2CCC[C@@H]2SC[C@@H]1NCc1ccc([N+](=O)[O-])cc1Br	17
C[C@H]1N[C@H]2CCC[C@@H]2SC[C@H]1NCc1ccc([N+](=O)[O-])cc1Br	12
C[C@H]1N[C@H]2CCC[C@H]2SC[C@@H]1NCc1ccc([N+](=O)[O-])cc1Br	8
C[C@H]1N[C@H]2CCC[C@H]2SC[C@H]1NCc1ccc([N+](=O)[O-])cc1Br	0

### C16H18N6 (±1.3 kJ/mol)

isomer	relative enthalpy (kJ/mol)
CN(CC#N)c1cnc(/N=C/CN(C)c2ccccc2)nc1	6
CN(CC#N)c1cnc(/N=C\CN(C)c2ccccc2)nc1	0